Conformers (calculated, isolated molecules, atoms numbered as in the SMILES, hydrogens last, from a machine-learned potential, ±0.4 kJ/mol):

CS[C@H]1C[C@](NS(=O)(=O)c2cnoc2C(C)=O)(S(N)(=O)=O)S1

conformer: shape, relative energy (kJ/mol)
1: C1-S2-C3-C4 92°; C4-C5-N6-S7 160°; C5-N6-S7-O8 -155°; N6-S7-C10-C11 -141°; O13-C14-C15-C16 11°; hydrogen bond N6-H···O17 1.99 Å, 0.0
2: C1-S2-C3-C4 -166°; C4-C5-N6-S7 126°; C5-N6-S7-O8 174°; N6-S7-C10-C11 129°; O13-C14-C15-C16 7°; hydrogen bond N6-H···O17 2.06 Å, 0.6
3: C1-S2-C3-C4 180°; C4-C5-N6-S7 -53°; C5-N6-S7-O8 25°; N6-S7-C10-C11 135°; O13-C14-C15-C16 -5°; hydrogen bond N6-H···O17 2.01 Å, 7.1
4: C1-S2-C3-C4 87°; C4-C5-N6-S7 -25°; C5-N6-S7-O8 159°; N6-S7-C10-C11 -98°; O13-C14-C15-C16 4°, 26.9
5: C1-S2-C3-C4 179°; C4-C5-N6-S7 -49°; C5-N6-S7-O8 8°; N6-S7-C10-C11 -20°; O13-C14-C15-C16 17°, 28.3

C#CC[C@H](C=O)/C=C/S

1: C2-C3-C4-C5 -174°; C3-C4-C5-O6 -6°; C3-C4-C7-C8 -123°; C7-C8-S9-H17 1°, 0.0
2: C2-C3-C4-C5 -175°; C3-C4-C5-O6 -5°; C3-C4-C7-C8 -130°; C7-C8-S9-H17 -155°, 1.0
3: C2-C3-C4-C5 71°; C3-C4-C5-O6 10°; C3-C4-C7-C8 -134°; C7-C8-S9-H17 -156°, 4.6
4: C2-C3-C4-C5 -59°; C3-C4-C5-O6 -113°; C3-C4-C7-C8 -108°; C7-C8-S9-H17 1°, 6.1
5: C2-C3-C4-C5 64°; C3-C4-C5-O6 -132°; C3-C4-C7-C8 -111°; C7-C8-S9-H17 1°, 6.2

CC(=O)Oc1cccc2ccc(C(C)=O)cc12

1: C1-C2-O4-C5 180°; C2-O4-C5-C6 -100°; C11-C12-C13-C14 177°, 0.0
2: C1-C2-O4-C5 179°; C2-O4-C5-C6 63°; C11-C12-C13-C14 -179°, 0.8
3: C1-C2-O4-C5 -175°; C2-O4-C5-C6 -99°; C11-C12-C13-C14 0°, 2.1